## Computed conformers (isolated molecules, atoms numbered as in the SMILES, hydrogens last, from a machine-learned potential, ±0.4 kJ/mol)

### OCc1ccc(Cl)nc1

| conformer | shape | ΔE (kJ/mol) |
| --- | --- | --- |
| 1 | H10-O1-C2-C3 61°; O1-C2-C3-C4 50° | 0.0 |
| 2 | H10-O1-C2-C3 176°; O1-C2-C3-C4 -23° | 2.9 |
| 3 | H10-O1-C2-C3 -178°; O1-C2-C3-C4 -178° | 4.9 |

### OCc1ccc(O)nc1

| conformer | shape | ΔE (kJ/mol) |
| --- | --- | --- |
| 1 | H10-O1-C2-C3 -56°; O1-C2-C3-C4 -55°; C5-C6-O7-H15 180° | 0.0 |
| 2 | H10-O1-C2-C3 174°; O1-C2-C3-C4 -54°; C5-C6-O7-H15 180° | 4.3 |
| 3 | H10-O1-C2-C3 172°; O1-C2-C3-C4 157°; C5-C6-O7-H15 -179° | 6.8 |
| 4 | H10-O1-C2-C3 58°; O1-C2-C3-C4 53°; C5-C6-O7-H15 0° | 20.9 |
| 5 | H10-O1-C2-C3 174°; O1-C2-C3-C4 -45°; C5-C6-O7-H15 0° | 25.0 |

### Oc1ccc(Br)cn1

| conformer | shape | ΔE (kJ/mol) |
| --- | --- | --- |
| 1 | H9-O1-C2-C3 180° | 0.0 |
| 2 | H9-O1-C2-C3 1° | 20.8 |

### Oc1ccc(C2CC2)nc1

| conformer | shape | ΔE (kJ/mol) |
| --- | --- | --- |
| 1 | H11-O1-C2-C3 -180°; C4-C5-C6-C7 -35° | 0.0 |
| 2 | H11-O1-C2-C3 0°; C4-C5-C6-C7 64° | 8.9 |

### Oc1ccc(Cc2ccccc2)cn1

| conformer | shape | ΔE (kJ/mol) |
| --- | --- | --- |
| 1 | H15-O1-C2-C3 -180°; C4-C5-C6-C7 -51°; C5-C6-C7-C8 -66° | 0.0 |
| 2 | H15-O1-C2-C3 180°; C4-C5-C6-C7 -63°; C5-C6-C7-C8 -67° | 0.2 |
| 3 | H15-O1-C2-C3 180°; C4-C5-C6-C7 14°; C5-C6-C7-C8 82° | 2.3 |
| 4 | H15-O1-C2-C3 180°; C4-C5-C6-C7 120°; C5-C6-C7-C8 -64° | 3.0 |
| 5 | H15-O1-C2-C3 -1°; C4-C5-C6-C7 -59°; C5-C6-C7-C8 -64° | 20.7 |

### Oc1ccc(Cc2ccccc2)nc1

| conformer | shape | ΔE (kJ/mol) |
| --- | --- | --- |
| 1 | H15-O1-C2-C3 -179°; C4-C5-C6-C7 86°; C5-C6-C7-C8 -112° | 0.0 |
| 2 | H15-O1-C2-C3 -179°; C4-C5-C6-C7 -66°; C5-C6-C7-C8 114° | 0.3 |
| 3 | H15-O1-C2-C3 -180°; C4-C5-C6-C7 98°; C5-C6-C7-C8 -106° | 0.4 |
| 4 | H15-O1-C2-C3 1°; C4-C5-C6-C7 -61°; C5-C6-C7-C8 -57° | 2.6 |
| 5 | H15-O1-C2-C3 -180°; C4-C5-C6-C7 96°; C5-C6-C7-C8 -29° | 4.1 |